Computed conformers (gas phase, atoms numbered as in the SMILES, hydrogens last, machine-learned potential, ±0.1 kcal/mol)

C#CCCCCCC(C)C:

conformer  shape                                                                                       ΔE (kcal/mol)
1          C2-C3-C4-C5 64°; C3-C4-C5-C6 180°; C4-C5-C6-C7 -178°; C5-C6-C7-C8 175°; C6-C7-C8-C9 -174°   0.00
2          C2-C3-C4-C5 180°; C3-C4-C5-C6 -179°; C4-C5-C6-C7 180°; C5-C6-C7-C8 175°; C6-C7-C8-C9 63°    0.08
3          C2-C3-C4-C5 -63°; C3-C4-C5-C6 179°; C4-C5-C6-C7 175°; C5-C6-C7-C8 59°; C6-C7-C8-C9 58°      0.16
4          C2-C3-C4-C5 -57°; C3-C4-C5-C6 -60°; C4-C5-C6-C7 -176°; C5-C6-C7-C8 -175°; C6-C7-C8-C9 -62°  0.19
5          C2-C3-C4-C5 -180°; C3-C4-C5-C6 180°; C4-C5-C6-C7 -175°; C5-C6-C7-C8 -59°; C6-C7-C8-C9 180°  0.37

C#CCCCCCC=O:

conformer  shape                                                                                      ΔE (kcal/mol)
1          C2-C3-C4-C5 -63°; C3-C4-C5-C6 180°; C4-C5-C6-C7 179°; C5-C6-C7-C8 -179°; C6-C7-C8-O9 0°    0.00
2          C2-C3-C4-C5 57°; C3-C4-C5-C6 62°; C4-C5-C6-C7 177°; C5-C6-C7-C8 -179°; C6-C7-C8-O9 0°      0.16
3          C2-C3-C4-C5 180°; C3-C4-C5-C6 180°; C4-C5-C6-C7 180°; C5-C6-C7-C8 179°; C6-C7-C8-O9 -1°    0.29
4          C2-C3-C4-C5 -179°; C3-C4-C5-C6 -175°; C4-C5-C6-C7 -64°; C5-C6-C7-C8 -175°; C6-C7-C8-O9 0°  0.76
5          C2-C3-C4-C5 -180°; C3-C4-C5-C6 -175°; C4-C5-C6-C7 -64°; C5-C6-C7-C8 -70°; C6-C7-C8-O9 -5°  0.77